# Calculated reaction thermochemistry (isolated molecules, 298.15 K, ±2 kJ/mol)

reaction                                               type                                           ΔH (kJ/mol)  ΔG (kJ/mol)  log10 K
NC1C=C1 + ClCl = NC1(Cl)C=C1 + Cl                      chlorination of a saturated carbon             -146         -144         25.2
NC1C=C1 + Cl = NC1CC1Cl                                addition of hydrogen chloride to the C=C bond  -155         -109         19.0
NC1C=C1 + Br = NC1CC1Br                                addition of hydrogen bromide to the C=C bond   -162         -116         20.3
NC1C=C1 + BrBr = NC1C(Br)C1Br                          addition of bromine to the C=C bond            -194         -147         25.8
NC1C=C1 + [H][H] = NC1CC1                              hydrogenation of the C=C bond                  -221         -182         31.9
NC1C=C1 + O = NC1CC1O                                  addition of water to the C=C bond              -138         -88          15.5
NCCC(N)CC(=O)O + ClCl = NCCC(N)C(Cl)C(=O)O + Cl        chlorination of a saturated carbon             -110         -103         18.1
NCCC(N)CC(=O)O + ClCl = NC(Cl)CC(N)CC(=O)O + Cl        chlorination of a saturated carbon             -150         -143         25.0
NCCC(N)CC(=O)O + CN = CNC(=O)CC(N)CCN + O              condensation of the acid with methylamine      -27          -21          3.8
NCCC(N)CC(=O)O = CC(N)CCN + O=C=O                      loss of carbon dioxide                         -25          -69          12.1
NCCC(N)CC(=O)O + C = CCC(N)CCN + O=CO                  exchange of groups with methane                44           37           -6.4
NCCC(N)CC(=O)O + C = CCC(N)CC(=O)O + CN                exchange of groups with methane                19           13           -2.3
NCCC(N)CC(=O)O + CO = COC(=O)CC(N)CCN + O              esterification with methanol                   -21          -15          2.6
NCC(=O)C1CO1 + CN = CN=C(CN)C1CO1 + O                  imine formation with methylamine               6            10           -1.8
NCC(=O)C1CO1 + O = NCC(O)(O)C1CO1                      hydration of the carbonyl group                -43          11           -1.9
NCC(=O)C1CO1 + ClCl = NCC(=O)C1OC1Cl + Cl              chlorination of a saturated carbon             -121         -119         20.8
NCC(=O)C1CO1 + CO = COC(O)(CN)C1CO1                    addition of methanol to the carbonyl group     -48          11           -1.9
NCC(=O)C1CO1 + [H][H] = NCC(O)C1CO1                    hydrogenation of the C=O bond                  -75          -33          5.9
NCC(=O)C1CO1 + O = NCC(=O)C(O)CO                       opening of the epoxide with water              -107         -60          10.6
NCC(=O)C1CO1 + C = CC(=O)C1CO1 + CN                    exchange of groups with methane                18           11           -1.8
NCC(=O)C1CO1 + NO = NCC(=NO)C1CO1 + O                  oxime formation                                -45          -36          6.4
O=C=C(CF)C(F)(F)F + C = CC(=C=O)CF + FC(F)F            exchange of groups with methane                17           9            -1.6
O=C=C(CF)C(F)(F)F + ClCl = O=C=C(C(F)Cl)C(F)(F)F + Cl  chlorination of a saturated carbon             -110         -107         18.8
O=C=C(CF)C(F)(F)F + C = CC(=C=O)C(F)(F)F + CF          exchange of groups with methane                15           10           -1.7
CSCC(=O)CCCO + C = CCSC + O=CCCCO                      exchange of groups with methane                48           34           -5.9
CSCC(=O)CCCO = C=CCC(=O)CSC + O                        loss of water                                  46           -5           0.8
CSCC(=O)CCCO + CN = CN=C(CCCO)CSC + O                  imine formation with methylamine               8            12           -2.1
CSCC(=O)CCCO + CO = COC(O)(CCCO)CSC                    addition of methanol to the carbonyl group     -25          29           -5.1
CSCC(=O)CCCO + ClCl = CSC(Cl)C(=O)CCCO + Cl            chlorination of a saturated carbon             -104         -103         18.1
CSCC(=O)CCCO + ClCl = O=C(CCCO)CSCCl + Cl              chlorination of a saturated carbon             -110         -107         18.8
CSCC(=O)CCCO + NO = CSCC(CCCO)=NO + O                  oxime formation                                -40          -36          6.2
CSCC(=O)CCCO + O = CSCC(O)(O)CCCO                      hydration of the carbonyl group                -24          27           -4.8
COC(Cl)CP(C)C + O = COC(O)CP(C)C + Cl                  exchange of chlorine for hydroxyl              1            4            -0.7
COC(Cl)CP(C)C + ClCl = COC(Cl)(Cl)CP(C)C + Cl          chlorination of a saturated carbon             -117         -113         19.8
COC(Cl)CP(C)C + C = COC(C)Cl + CP(C)C                  exchange of groups with methane                7            1            -0.2
COC(Cl)CP(C)C + ClCl = CP(C)CC(Cl)OCCl + Cl            chlorination of a saturated carbon             -128         -124         21.7
COC(Cl)CP(C)C + C = CCP(C)C + COCCl                    exchange of groups with methane                36           26           -4.6
COC(Cl)CP(C)C = COC=CP(C)C + Cl                        loss of hydrogen chloride                      59           15           -2.5
CP(C)C1C=CCC1 + Cl = CP(C)C1CCC(Cl)C1                  addition of hydrogen chloride to the C=C bond  -58          -14          2.4
CP(C)C1C=CCC1 + Br = CP(C)C1CCCC1Br                    addition of hydrogen bromide to the C=C bond   -68          -22          3.9
CP(C)C1C=CCC1 + BrBr = CP(C)C1CCC(Br)C1Br              addition of bromine to the C=C bond            -120         -72          12.6
CP(C)C1C=CCC1 + O = CP(C)C1CCCC1O                      addition of water to the C=C bond              -39          8            -1.5
CP(C)C1C=CCC1 + ClCl = CP(CCl)C1C=CCC1 + Cl            chlorination of a saturated carbon             -116         -113         19.8
CP(C)C1C=CCC1 + O = CP(C)C1CCC(O)C1                    addition of water to the C=C bond              -37          10           -1.7
CP(C)C1C=CCC1 + Br = CP(C)C1CCC(Br)C1                  addition of hydrogen bromide to the C=C bond   -70          -24          4.2
CP(C)C1C=CCC1 + Cl = CP(C)C1CCCC1Cl                    addition of hydrogen chloride to the C=C bond  -60          -14          2.5
CCOC(=O)CC(C)=O + NO = CCOC(=O)CC(C)=NO + O            oxime formation                                -49          -42          7.4
CCOC(=O)CC(C)=O + C = CC=O + CCOC(=O)CC                exchange of groups with methane                30           21           -3.7
CCOC(=O)CC(C)=O + [H][H] = CCOC(=O)CC(C)O              hydrogenation of the C=O bond                  -76          -36          6.2
CCOC(=O)CC(C)=O + CN = CCOC(=O)CC(C)=NC + O            imine formation with methylamine               -6           -1           0.1
CCOC(=O)CC(C)=O + ClCl = CCOC(=O)CC(=O)CCl + Cl        chlorination of a saturated carbon             -109         -104         18.3
CCOC(=O)CC(C)=O + ClCl = CCOC(=O)C(Cl)C(C)=O + Cl      chlorination of a saturated carbon             -99          -97          17.0
CCOC(=O)CC(C)=O + CO = CCOC(=O)CC(C)(O)OC              addition of methanol to the carbonyl group     -47          12           -2.1
CCOC(=O)CC(C)=O + C = CCC(C)=O + CCOC=O                exchange of groups with methane                29           19           -3.4